**Enthalpies of isomers, computed (gas phase, 298.15 K)**

C7H10O4 (±0.009 eV):

| isomer | relative enthalpy (eV) |
| --- | --- |
| COC(=O)[C@@H]1C[C@H]1CC(=O)O | 0.005 |
| COC(=O)[C@@H]1C[C@@H]1CC(=O)O | 0.000 |

C11H13NO (±0.01 eV):

| isomer | relative enthalpy (eV) |
| --- | --- |
| CCCC(=O)/C=C\c1ccncc1 | 0.177 |
| CCCC(=O)/C=C/c1ccncc1 | 0.000 |

C4H8F2O3Si (±0.02 eV):

| isomer | relative enthalpy (eV) |
| --- | --- |
| O=C(OC[SiH3])OCC(F)F | 1.347 |
| O=C(O)CCO[SiH2]C(F)F | 0.000 |

C15H21F2NO2 (±0.04 eV):

| isomer | relative enthalpy (eV) |
| --- | --- |
| FC(F)[C@@H]1C[C@H](OCc2ccoc2)C[C@@H]2CNC[C@@H]2C1 | 2.583 |
| C[C@@H](CC(N)(F)F)c1cc(C(=O)O)ccc1C(C)(C)C | 0.000 |

C9H12N2O2Si (±0.03 eV):

| isomer | relative enthalpy (eV) |
| --- | --- |
| C/N=C(\C[SiH3])c1ccc([N+](=O)[O-])cc1 | 1.960 |
| Nc1ccc(/C=N/OC(=O)C[SiH3])cc1 | 0.000 |

C12H14O2 (±0.01 eV):

| isomer | relative enthalpy (eV) |
| --- | --- |
| COC/C=C/C=C\C=C/c1ccco1 | 0.155 |
| COC/C=C/C=C/C=C\c1ccco1 | 0.073 |
| COC/C=C/C=C\C=C\c1ccco1 | 0.060 |
| COC/C=C/C=C/C=C/c1ccco1 | 0.000 |

C6H7F3O2 (±0.02 eV):

| isomer | relative enthalpy (eV) |
| --- | --- |
| CC#CC(O)(O)CC(F)(F)F | 1.966 |
| C=C(C)C(=O)COC(F)(F)F | 1.230 |
| CC(=O)/C=C\[C@@H](O)C(F)(F)F | 1.108 |
| C[C@@H]1C[C@H](C(F)(F)F)C(=O)O1 | 0.000 |

C8H9F3O2 (±0.01 eV):

| isomer | relative enthalpy (eV) |
| --- | --- |
| C=C[C@@H](O/C=C\C(F)(F)F)C(C)=O | 0.115 |
| C=C[C@@H](O/C=C/C(F)(F)F)C(C)=O | 0.000 |